## Effects of one substituent, calculated (gas phase, 298.15 K, machine-learned potential, ±2 kJ/mol)

### Addition of methanol to the carbonyl group with CO

substituent: molecule, product, reaction enthalpy (kJ/mol)
- nitro: CSCC(=O)c1cccc([N+](=O)[O-])c1, COC(O)(CSC)c1cccc([N+](=O)[O-])c1, -46.4
- cyano: CSCC(=O)c1cccc(C#N)c1, COC(O)(CSC)c1cccc(C#N)c1, -46.1
- chloro: CSCC(=O)c1cccc(Cl)c1, COC(O)(CSC)c1cccc(Cl)c1, -45.0
- bromo: CSCC(=O)c1cccc(Br)c1, COC(O)(CSC)c1cccc(Br)c1, -45.0
- trifluoromethyl: CSCC(=O)c1cccc(C(F)(F)F)c1, COC(O)(CSC)c1cccc(C(F)(F)F)c1, -44.9
- fluoro: CSCC(=O)c1cccc(F)c1, COC(O)(CSC)c1cccc(F)c1, -44.3
- mercapto: CSCC(=O)c1cccc(S)c1, COC(O)(CSC)c1cccc(S)c1, -43.8
- ethynyl: C#Cc1cccc(C(=O)CSC)c1, C#Cc1cccc(C(O)(CSC)OC)c1, -43.5
- methoxycarbonyl: COC(=O)c1cccc(C(=O)CSC)c1, COC(=O)c1cccc(C(O)(CSC)OC)c1, -43.4
- acetoxy: CSCC(=O)c1cccc(OC(C)=O)c1, COC(O)(CSC)c1cccc(OC(C)=O)c1, -42.7
- isopropyl: CSCC(=O)c1cccc(C(C)C)c1, COC(O)(CSC)c1cccc(C(C)C)c1, -42.3
- tert-butyl: CSCC(=O)c1cccc(C(C)(C)C)c1, COC(O)(CSC)c1cccc(C(C)(C)C)c1, -42.2
- methyl: CSCC(=O)c1cccc(C)c1, COC(O)(CSC)c1cccc(C)c1, -42.0
- phenyl: CSCC(=O)c1cccc(-c2ccccc2)c1, COC(O)(CSC)c1cccc(-c2ccccc2)c1, -41.9
- hydroxymethyl: CSCC(=O)c1cccc(CO)c1, COC(O)(CSC)c1cccc(CO)c1, -41.6
- dimethylamino: CSCC(=O)c1cccc(N(C)C)c1, COC(O)(CSC)c1cccc(N(C)C)c1, -41.4
- cyclopropyl: CSCC(=O)c1cccc(C2CC2)c1, COC(O)(CSC)c1cccc(C2CC2)c1, -41.2
- methylthio: CSCC(=O)c1cccc(SC)c1, COC(O)(CSC)c1cccc(SC)c1, -41.2
- hydroxy: CSCC(=O)c1cccc(O)c1, COC(O)(CSC)c1cccc(O)c1, -40.9
- acetamido: CSCC(=O)c1cccc(NC(C)=O)c1, COC(O)(CSC)c1cccc(NC(C)=O)c1, -37.6
- methylsulfonyl: CSCC(=O)c1cccc(S(C)(=O)=O)c1, COC(O)(CSC)c1cccc(S(C)(=O)=O)c1, -36.3
- vinyl: C=Cc1cccc(C(=O)CSC)c1, C=Cc1cccc(C(O)(CSC)OC)c1, -35.1
- ethyl: CCc1cccc(C(=O)CSC)c1, CCc1cccc(C(O)(CSC)OC)c1, -34.3
- carbamoyl: CSCC(=O)c1cccc(C(N)=O)c1, COC(O)(CSC)c1cccc(C(N)=O)c1, -33.9
- aminomethyl: CSCC(=O)c1cccc(CN)c1, COC(O)(CSC)c1cccc(CN)c1, -33.3
- amino: CSCC(=O)c1cccc(N)c1, COC(O)(CSC)c1cccc(N)c1, -31.0
- methoxy: COc1cccc(C(=O)CSC)c1, COc1cccc(C(O)(CSC)OC)c1, -30.5
- H: CSCC(=O)c1ccccc1, COC(O)(CSC)c1ccccc1, -27.9
- benzyl: CSCC(=O)c1cccc(Cc2ccccc2)c1, COC(O)(CSC)c1cccc(Cc2ccccc2)c1, -25.9
- carboxy: CSCC(=O)c1cccc(C(=O)O)c1, COC(O)(CSC)c1cccc(C(=O)O)c1, -24.9

### Bond dissociation enthalpy

substituent: molecule, product, bond dissociation enthalpy (kJ/mol)
- aminomethyl: C#CC(CN)NC(=O)c1ccccc1, C#CC(CN)NC(=O)c1c[c]ccc1 + [H], 471.6
- cyclopropyl: C#CC(NC(=O)c1ccccc1)C1CC1, C#CC(NC(=O)c1c[c]ccc1)C1CC1 + [H], 471.8
- isopropyl: C#CC(NC(=O)c1ccccc1)C(C)C, C#CC(NC(=O)c1c[c]ccc1)C(C)C + [H], 471.9
- tert-butyl: C#CC(NC(=O)c1ccccc1)C(C)(C)C, C#CC(NC(=O)c1c[c]ccc1)C(C)(C)C + [H], 471.9
- ethyl: C#CC(CC)NC(=O)c1ccccc1, C#CC(CC)NC(=O)c1c[c]ccc1 + [H], 471.9
- phenyl: C#CC(NC(=O)c1ccccc1)c1ccccc1, C#CC(NC(=O)c1c[c]ccc1)c1ccccc1 + [H], 472.0
- acetyl: C#CC(NC(=O)c1ccccc1)C(C)=O, C#CC(NC(=O)c1c[c]ccc1)C(C)=O + [H], 472.0
- methyl: C#CC(C)NC(=O)c1ccccc1, C#CC(C)NC(=O)c1c[c]ccc1 + [H], 472.0
- H: C#CCNC(=O)c1ccccc1, C#CCNC(=O)c1c[c]ccc1 + [H], 472.1
- acetamido: C#CC(NC(C)=O)NC(=O)c1ccccc1, C#CC(NC(C)=O)NC(=O)c1c[c]ccc1 + [H], 472.2
- formyl: C#CC(C=O)NC(=O)c1ccccc1, C#CC(C=O)NC(=O)c1c[c]ccc1 + [H], 472.2
- dimethylamino: C#CC(NC(=O)c1ccccc1)N(C)C, C#CC(NC(=O)c1c[c]ccc1)N(C)C + [H], 472.3
- acetoxy: C#CC(NC(=O)c1ccccc1)OC(C)=O, C#CC(NC(=O)c1c[c]ccc1)OC(C)=O + [H], 472.3
- vinyl: C#CC(C=C)NC(=O)c1ccccc1, C#CC(C=C)NC(=O)c1c[c]ccc1 + [H], 472.3
- methylthio: C#CC(NC(=O)c1ccccc1)SC, C#CC(NC(=O)c1c[c]ccc1)SC + [H], 472.3
- ethynyl: C#CC(C#C)NC(=O)c1ccccc1, C#CC(C#C)NC(=O)c1c[c]ccc1 + [H], 472.3
- methoxycarbonyl: C#CC(NC(=O)c1ccccc1)C(=O)OC, C#CC(NC(=O)c1c[c]ccc1)C(=O)OC + [H], 472.5
- amino: C#CC(N)NC(=O)c1ccccc1, C#CC(N)NC(=O)c1c[c]ccc1 + [H], 472.5
- mercapto: C#CC(S)NC(=O)c1ccccc1, C#CC(S)NC(=O)c1c[c]ccc1 + [H], 472.6
- methoxy: C#CC(NC(=O)c1ccccc1)OC, C#CC(NC(=O)c1c[c]ccc1)OC + [H], 472.6
- hydroxy: C#CC(O)NC(=O)c1ccccc1, C#CC(O)NC(=O)c1c[c]ccc1 + [H], 472.6
- carboxy: C#CC(NC(=O)c1ccccc1)C(=O)O, C#CC(NC(=O)c1c[c]ccc1)C(=O)O + [H], 472.7
- chloro: C#CC(Cl)NC(=O)c1ccccc1, C#CC(Cl)NC(=O)c1c[c]ccc1 + [H], 472.9
- trifluoromethyl: C#CC(NC(=O)c1ccccc1)C(F)(F)F, C#CC(NC(=O)c1c[c]ccc1)C(F)(F)F + [H], 472.9
- fluoro: C#CC(F)NC(=O)c1ccccc1, C#CC(F)NC(=O)c1c[c]ccc1 + [H], 473.0
- hydroxymethyl: C#CC(CO)NC(=O)c1ccccc1, C#CC(CO)NC(=O)c1c[c]ccc1 + [H], 473.0
- cyano: C#CC(C#N)NC(=O)c1ccccc1, C#CC(C#N)NC(=O)c1c[c]ccc1 + [H], 473.1
- bromo: C#CC(Br)NC(=O)c1ccccc1, C#CC(Br)NC(=O)c1c[c]ccc1 + [H], 473.1
- methylsulfonyl: C#CC(NC(=O)c1ccccc1)S(C)(=O)=O, C#CC(NC(=O)c1c[c]ccc1)S(C)(=O)=O + [H], 473.1
- nitro: C#CC(NC(=O)c1ccccc1)[N+](=O)[O-], C#CC(NC(=O)c1c[c]ccc1)[N+](=O)[O-] + [H], 473.5
- carbamoyl: C#CC(NC(=O)c1ccccc1)C(N)=O, C#CC(NC(=O)c1c[c]ccc1)C(N)=O + [H], 474.6

### Proton affinity

substituent: molecule, product, proton affinity (kJ/mol)
- cyano: CCc1ccnc(C#N)n1, CCc1cc[nH+]c(C#N)n1, 858.6
- nitro: CCc1ccnc([N+](=O)[O-])n1, CCc1cc[nH+]c([N+](=O)[O-])n1, 863.8
- fluoro: CCc1ccnc(F)n1, CCc1cc[nH+]c(F)n1, 876.4
- trifluoromethyl: CCc1ccnc(C(F)(F)F)n1, CCc1cc[nH+]c(C(F)(F)F)n1, 877.5
- chloro: CCc1ccnc(Cl)n1, CCc1cc[nH+]c(Cl)n1, 893.6
- bromo: CCc1ccnc(Br)n1, CCc1cc[nH+]c(Br)n1, 897.4
- methylsulfonyl: CCc1ccnc(S(C)(=O)=O)n1, CCc1cc[nH+]c(S(C)(=O)=O)n1, 899.9
- carboxy: CCc1ccnc(C(=O)O)n1, CCc1cc[nH+]c(C(=O)O)n1, 909.5
- H: CCc1ccncn1, CCc1cc[nH+]cn1, 912.1
- mercapto: CCc1ccnc(S)n1, CCc1cc[nH+]c(S)n1, 913.8
- formyl: CCc1ccnc(C=O)n1, CCc1cc[nH+]c(C=O)n1, 914.0
- ethynyl: C#Cc1nccc(CC)n1, C#Cc1nc(CC)cc[nH+]1, 918.1
- hydroxy: CCc1ccnc(O)n1, CCc1cc[nH+]c(O)n1, 920.7
- acetoxy: CCc1ccnc(OC(C)=O)n1, CCc1cc[nH+]c(OC(C)=O)n1, 931.7
- methyl: CCc1ccnc(C)n1, CCc1cc[nH+]c(C)n1, 932.7
- methylthio: CCc1ccnc(SC)n1, CCc1cc[nH+]c(SC)n1, 933.7
- vinyl: C=Cc1nccc(CC)n1, C=Cc1nc(CC)cc[nH+]1, 934.0
- acetyl: CCc1ccnc(C(C)=O)n1, CCc1cc[nH+]c(C(C)=O)n1, 935.3
- cyclopropyl: CCc1ccnc(C2CC2)n1, CCc1cc[nH+]c(C2CC2)n1, 935.3
- methoxycarbonyl: CCc1ccnc(C(=O)OC)n1, CCc1cc[nH+]c(C(=O)OC)n1, 935.6
- amino: CCc1ccnc(N)n1, CCc1cc[nH+]c(N)n1, 937.1
- ethyl: CCc1ccnc(CC)n1, CCc1cc[nH+]c(CC)n1, 937.8
- phenyl: CCc1ccnc(-c2ccccc2)n1, CCc1cc[nH+]c(-c2ccccc2)n1, 940.3
- methoxy: CCc1ccnc(OC)n1, CCc1cc[nH+]c(OC)n1, 940.3
- carbamoyl: CCc1ccnc(C(N)=O)n1, CCc1cc[nH+]c(C(N)=O)n1, 940.7
- hydroxymethyl: CCc1ccnc(CO)n1, CCc1cc[nH+]c(CO)n1, 941.0
- isopropyl: CCc1ccnc(C(C)C)n1, CCc1cc[nH+]c(C(C)C)n1, 942.1
- tert-butyl: CCc1ccnc(C(C)(C)C)n1, CCc1cc[nH+]c(C(C)(C)C)n1, 948.9
- benzyl: CCc1ccnc(Cc2ccccc2)n1, CCc1cc[nH+]c(Cc2ccccc2)n1, 956.1
- dimethylamino: CCc1ccnc(N(C)C)n1, CCc1cc[nH+]c(N(C)C)n1, 964.7
- acetamido: CCc1ccnc(NC(C)=O)n1, CCc1cc[nH+]c(NC(C)=O)n1, 965.6
- aminomethyl: CCc1ccnc(CN)n1, CCc1cc[nH+]c(CN)n1, 967.0